Bond dissociation enthalpies, calculated (isolated molecules, 298.15 K, ±0.5 kcal/mol)

**NCCN=CCc1ccccc1**

bond: radicals formed, bond dissociation enthalpy (kcal/mol)
C-H: NCCN=CCc1cc[c]cc1 + hydrogen atom ([H]), 112.6
C-H: NCCN=CCc1c[c]ccc1 + hydrogen atom ([H]), 112.5
C-H: NCCN=CCc1[c]cccc1 + hydrogen atom ([H]), 112.0
N-H: [NH]CCN=CCc1ccccc1 + hydrogen atom ([H]), 100.1
C-H: NCCN=[C]Cc1ccccc1 + hydrogen atom ([H]), 97.7
C-H: N[CH]CN=CCc1ccccc1 + hydrogen atom ([H]), 91.8
C-C: [CH2]C=NCCN + phenyl radical ([c]1ccccc1), 91.3
C-H: NC[CH]N=CCc1ccccc1 + hydrogen atom ([H]), 87.2
C-N: amino radical ([NH2]) + [CH2]CN=CCc1ccccc1, 86.9
C-H: NCCN=C[CH]c1ccccc1 + hydrogen atom ([H]), 80.9
C-C: [CH]=NCCN + benzyl radical ([CH2]c1ccccc1), 78.2
C-N: [CH2]CN + [N]=CCc1ccccc1, 76.6
C-C: [CH2]N + [CH2]N=CCc1ccccc1, 72.0

**NCN=CCC(F)(F)F**

C-F: NCN=CC[C](F)F + fluorine atom ([F]), 127.5
N-H: [NH]CN=CCC(F)(F)F + hydrogen atom ([H]), 101.7
C-H: NCN=[C]CC(F)(F)F + hydrogen atom ([H]), 97.9
C-H: NCN=C[CH]C(F)(F)F + hydrogen atom ([H]), 92.4
C-C: [CH]=NCN + [CH2]C(F)(F)F, 91.7
C-C: [CH2]C=NCN + F[C](F)F, 88.8
C-H: N[CH]N=CCC(F)(F)F + hydrogen atom ([H]), 76.9
C-N: amino radical ([NH2]) + [CH2]N=CCC(F)(F)F, 76.8
C-N: [CH2]N + [N]=CCC(F)(F)F, 72.3

**NCN=CCC1CC1**

C-H: NCN=CCC1[CH]C1 + hydrogen atom ([H]), 109.0
C-H: NCN=CC[C]1CC1 + hydrogen atom ([H]), 106.5
N-H: [NH]CN=CCC1CC1 + hydrogen atom ([H]), 101.1
C-H: NCN=[C]CC1CC1 + hydrogen atom ([H]), 96.8
C-C: [CH2]C=NCN + [CH]1CC1, 87.4
C-C: [CH]=NCN + [CH2]C1CC1, 87.0
C-H: NCN=C[CH]C1CC1 + hydrogen atom ([H]), 84.9
C-H: N[CH]N=CCC1CC1 + hydrogen atom ([H]), 78.7
C-N: amino radical ([NH2]) + [CH2]N=CCC1CC1, 77.0
C-N: [CH2]N + [N]=CCC1CC1, 70.4

**NCN=CCC=O**

N-H: [NH]CN=CCC=O + hydrogen atom ([H]), 101.3
C-H: NCN=[C]CC=O + hydrogen atom ([H]), 96.7
C-H: NCN=CC[C]=O + hydrogen atom ([H]), 89.1
C-H: NCN=C[CH]C=O + hydrogen atom ([H]), 84.2
C-C: [CH]=NCN + [CH2]C=O, 82.0
C-H: N[CH]N=CCC=O + hydrogen atom ([H]), 77.1
C-N: amino radical ([NH2]) + [CH2]N=CCC=O, 76.9
C-C: [CH2]C=NCN + formyl radical ([CH]=O), 71.5
C-N: [CH2]N + [N]=CCC=O, 71.2

**NCN=CCCl**

N-H: [NH]CN=CCCl + hydrogen atom ([H]), 101.7
C-H: NCN=[C]CCl + hydrogen atom ([H]), 98.9
C-C: [CH]=NCN + [CH2]Cl, 87.4
C-H: NCN=C[CH]Cl + hydrogen atom ([H]), 87.1
C-N: amino radical ([NH2]) + [CH2]N=CCCl, 76.5
C-H: N[CH]N=CCCl + hydrogen atom ([H]), 76.2
C-N: [CH2]N + [N]=CCCl, 72.3
C-Cl: [CH2]C=NCN + chlorine atom ([Cl]), 72.2

**NCN=CC[N+](=O)[O-]**

N-H: [NH]CN=CC[N+](=O)[O-] + hydrogen atom ([H]), 101.9
C-H: NCN=[C]C[N+](=O)[O-] + hydrogen atom ([H]), 98.4
C-H: NCN=C[CH][N+](=O)[O-] + hydrogen atom ([H]), 88.5
C-C: [CH]=NCN + [CH2][N+](=O)[O-], 87.9
C-N: amino radical ([NH2]) + [CH2]N=CC[N+](=O)[O-], 76.4
C-H: N[CH]N=CC[N+](=O)[O-] + hydrogen atom ([H]), 75.4
C-N: [CH2]N + [N]=CC[N+](=O)[O-], 73.0
C-N: [CH2]C=NCN + O=[N+][O-], 47.8

**O=C(O)CC=NCCc1ccccc1**

C-H: O=C(O)CC=NCCc1[c]cccc1 + hydrogen atom ([H]), 113.2
C-H: O=C(O)CC=NCCc1cc[c]cc1 + hydrogen atom ([H]), 113.1
C-H: O=C(O)CC=NCCc1c[c]ccc1 + hydrogen atom ([H]), 112.7
O-H: [O]C(=O)CC=NCCc1ccccc1 + hydrogen atom ([H]), 111.9
C-O: O=[C]CC=NCCc1ccccc1 + hydroxyl radical ([OH]), 111.2
C-C: [CH2]CN=CCC(=O)O + phenyl radical ([c]1ccccc1), 105.3
C-H: O=C(O)C[C]=NCCc1ccccc1 + hydrogen atom ([H]), 99.3
C-H: O=C(O)CC=NC[CH]c1ccccc1 + hydrogen atom ([H]), 92.3
C-H: O=C(O)CC=N[CH]Cc1ccccc1 + hydrogen atom ([H]), 88.7
C-C: [CH2]C(=O)O + [CH]=NCCc1ccccc1, 88.4
C-H: O=C(O)[CH]C=NCCc1ccccc1 + hydrogen atom ([H]), 86.5
C-C: O=[C]O + [CH2]C=NCCc1ccccc1, 83.0
C-N: [N]=CCC(=O)O + [CH2]Cc1ccccc1, 79.8
C-C: [CH2]N=CCC(=O)O + benzyl radical ([CH2]c1ccccc1), 69.3

**O=C(O)CC=NCF**

O-H: [O]C(=O)CC=NCF + hydrogen atom ([H]), 110.5
C-O: O=[C]CC=NCF + hydroxyl radical ([OH]), 109.3
C-F: [CH2]N=CCC(=O)O + fluorine atom ([F]), 104.5
C-H: O=C(O)C[C]=NCF + hydrogen atom ([H]), 101.1
C-C: [CH2]C(=O)O + [CH]=NCF, 88.0
C-H: O=C(O)[CH]C=NCF + hydrogen atom ([H]), 86.6
C-H: O=C(O)CC=N[CH]F + hydrogen atom ([H]), 85.4
C-N: [N]=CCC(=O)O + [CH2]F, 81.4
C-C: O=[C]O + [CH2]C=NCF, 80.5